## Acidities of C=CN1CC(OC)CC1=O, calculated (gas phase, 298.15 K, from a machine-learned potential, ±0.02 eV)

ion formed            atom  deprotonation enthalpy (eV)
C=CN1CC(OC)[CH-]C1=O  C     15.544